Isomers, computed (isolated molecules, 298.15 K, from a machine-learned potential, ±0.013 eV)

C8H16N2

isomer	ΔH relative to the lowest isomer listed (eV)
CN(C)CC#CCN(C)C	2.093
CN(C)C/C=N/CC1CC1	1.348
CN(C)C/N=C/CC1CC1	1.276
CN(C)C/N=C/C1CCC1	1.179
CN(C)CCCCCC#N	0.000

C15H21F3O4

isomer	ΔH relative to the lowest isomer listed (eV)
C#C[C@H]1CC[C@](CO)(O[C@@H]2CCCOC2)C[C@@H]1OC(F)(F)F	0.136
C#C[C@H]1CC[C@](CO)(O[C@@H]2CCCOC2)C[C@H]1OC(F)(F)F	0.001
C#C[C@H]1CC[C@](CO)(O[C@H]2CCCOC2)C[C@H]1OC(F)(F)F	0.000

C12H22BrNS2

isomer	ΔH relative to the lowest isomer listed (eV)
CS[C@H]1NCC[C@H]2SC[C@@H](Br)[C@@H](C(C)C)[C@H]21	0.290
CS[C@H]1NCC[C@H]2SC[C@H](Br)[C@@H](C(C)C)[C@H]21	0.209
CS[C@H]1NCC[C@H]2SC[C@H](Br)[C@@H](C(C)C)[C@@H]21	0.018
CS[C@H]1NCC[C@H]2SC[C@H](Br)[C@H](C(C)C)[C@@H]21	0.000

C10H11F3O

isomer	ΔH relative to the lowest isomer listed (eV)
C#C[C@H](C=C)C[C@H](C=C)OC(F)(F)F	0.040
C#C[C@H](C=C)C[C@@H](C=C)OC(F)(F)F	0.000

C17H13NOS

isomer	ΔH relative to the lowest isomer listed (eV)
C(=N/c1ccc2sccc2c1)/[C@H]1Cc2ccccc2O1	0.115
C(=N\c1ccc2sccc2c1)/[C@H]1Cc2ccccc2O1	0.000

C10H20BrN3O5Si2

isomer	ΔH relative to the lowest isomer listed (eV)
C[Si](C)(C)O[C@H](C(=O)O)[C@@H](Br)OC[Si](C)(C)c1nnon1	0.066
C[Si](C)(C)O[C@H](C(=O)O)[C@H](Br)OC[Si](C)(C)c1nnon1	0.000